Calculated bond dissociation enthalpy by substituent (gas phase, 298.15 K, ±3 kJ/mol)

substituent,molecule,product,bond dissociation enthalpy (kJ/mol)
methylsulfonyl,CS(=O)(=O)C1CCCC1=O,CS(=O)(=O)C1CC[CH]C1=O + [H],378.8
nitro,O=C1CCCC1[N+](=O)[O-],O=C1[CH]CCC1[N+](=O)[O-] + [H],379.0
fluoro,O=C1CCCC1F,O=C1[CH]CCC1F + [H],379.7
phenoxy,O=C1CCCC1Oc1ccccc1,O=C1[CH]CCC1Oc1ccccc1 + [H],380.1
methoxy,COC1CCCC1=O,COC1CC[CH]C1=O + [H],380.2
acetyl,CC(=O)C1CCCC1=O,CC(=O)C1CC[CH]C1=O + [H],380.3
carboxy,O=C(O)C1CCCC1=O,O=C(O)C1CC[CH]C1=O + [H],380.8
chloro,O=C1CCCC1Cl,O=C1[CH]CCC1Cl + [H],381.2
trifluoromethyl,O=C1CCCC1C(F)(F)F,O=C1[CH]CCC1C(F)(F)F + [H],381.6
carbamoyl,NC(=O)C1CCCC1=O,NC(=O)C1CC[CH]C1=O + [H],381.7
hydroxymethyl,O=C1CCCC1CO,O=C1[CH]CCC1CO + [H],381.9
cyanomethyl,N#CCC1CCCC1=O,N#CCC1CC[CH]C1=O + [H],382.3
chloromethyl,O=C1CCCC1CCl,O=C1[CH]CCC1CCl + [H],382.3
acetamido,CC(=O)NC1CCCC1=O,CC(=O)NC1CC[CH]C1=O + [H],382.3
isopropenyl,C=C(C)C1CCCC1=O,C=C(C)C1CC[CH]C1=O + [H],382.3
methoxycarbonyl,COC(=O)C1CCCC1=O,COC(=O)C1CC[CH]C1=O + [H],382.4
4-fluorophenyl,O=C1CCCC1c1ccc(F)cc1,O=C1[CH]CCC1c1ccc(F)cc1 + [H],382.5
2-thienyl,O=C1CCCC1c1cccs1,O=C1[CH]CCC1c1cccs1 + [H],382.6
propargyl,C#CCC1CCCC1=O,C#CCC1CC[CH]C1=O + [H],382.6
benzyl,O=C1CCCC1Cc1ccccc1,O=C1[CH]CCC1Cc1ccccc1 + [H],382.6
4-methoxyphenyl,COc1ccc(C2CCCC2=O)cc1,COc1ccc(C2CC[CH]C2=O)cc1 + [H],382.9
tert-butyl,CC(C)(C)C1CCCC1=O,CC(C)(C)C1CC[CH]C1=O + [H],382.9
2-furyl,O=C1CCCC1c1ccco1,O=C1[CH]CCC1c1ccco1 + [H],383.1
ethyl,CCC1CCCC1=O,CCC1CC[CH]C1=O + [H],383.1
methoxymethyl,COCC1CCCC1=O,COCC1CC[CH]C1=O + [H],383.3
cyano,N#CC1CCCC1=O,N#CC1CC[CH]C1=O + [H],383.3
methyl,CC1CCCC1=O,CC1CC[CH]C1=O + [H],383.3
amino,NC1CCCC1=O,NC1CC[CH]C1=O + [H],383.3
dihydroxyboryl,O=C1CCCC1B(O)O,O=C1[CH]CCC1B(O)O + [H],383.4
dimethylphosphino,CP(C)C1CCCC1=O,CP(C)C1CC[CH]C1=O + [H],383.5
ethynyl,C#CC1CCCC1=O,C#CC1CC[CH]C1=O + [H],383.6
propynyl,CC#CC1CCCC1=O,CC#CC1CC[CH]C1=O + [H],383.7
4-pyridyl,O=C1CCCC1c1ccncc1,O=C1[CH]CCC1c1ccncc1 + [H],384.0
mercapto,O=C1CCCC1S,O=C1[CH]CCC1S + [H],384.0
2-oxopropyl,CC(=O)CC1CCCC1=O,CC(=O)CC1CC[CH]C1=O + [H],384.0
vinyl,C=CC1CCCC1=O,C=CC1CC[CH]C1=O + [H],384.1
4-(trifluoromethyl)phenyl,O=C1CCCC1c1ccc(C(F)(F)F)cc1,O=C1[CH]CCC1c1ccc(C(F)(F)F)cc1 + [H],384.3
silyl,O=C1CCCC1[SiH3],O=C1[CH]CCC1[SiH3] + [H],384.8
allyl,C=CCC1CCCC1=O,C=CCC1CC[CH]C1=O + [H],385.4
trimethylsilyl,C[Si](C)(C)C1CCCC1=O,C[Si](C)(C)C1CC[CH]C1=O + [H],385.4

substituent,molecule,product,bond dissociation enthalpy (kJ/mol)
H,CSCC(=O)C(C)=O,CS[CH]C(=O)C(C)=O + [H],342.3
amino,CSCC(=O)C(=O)CN,CS[CH]C(=O)C(=O)CN + [H],342.6
4-nitrophenyl,CSCC(=O)C(=O)Cc1ccc([N+](=O)[O-])cc1,CS[CH]C(=O)C(=O)Cc1ccc([N+](=O)[O-])cc1 + [H],345.7
4-(trifluoromethyl)phenyl,CSCC(=O)C(=O)Cc1ccc(C(F)(F)F)cc1,CS[CH]C(=O)C(=O)Cc1ccc(C(F)(F)F)cc1 + [H],347.7
4-methoxyphenyl,COc1ccc(CC(=O)C(=O)CSC)cc1,COc1ccc(CC(=O)C(=O)[CH]SC)cc1 + [H],347.9
dimethylamino,CSCC(=O)C(=O)CN(C)C,CS[CH]C(=O)C(=O)CN(C)C + [H],348.9

substituent,molecule,product,bond dissociation enthalpy (kJ/mol)
tert-butyl,CC(C)(C)c1cccc2ccc(Br)cc12,CC(C)(C)c1cccc2[c]cc(Br)cc12 + [H],472.3
isopropyl,CC(C)c1cccc2ccc(Br)cc12,CC(C)c1cccc2[c]cc(Br)cc12 + [H],472.8
ethyl,CCc1cccc2ccc(Br)cc12,CCc1cccc2[c]cc(Br)cc12 + [H],473.0
benzyl,Brc1ccc2cccc(Cc3ccccc3)c2c1,Brc1c[c]c2cccc(Cc3ccccc3)c2c1 + [H],473.0
aminomethyl,NCc1cccc2ccc(Br)cc12,NCc1cccc2[c]cc(Br)cc12 + [H],473.0
cyclopropyl,Brc1ccc2cccc(C3CC3)c2c1,Brc1c[c]c2cccc(C3CC3)c2c1 + [H],473.0
methyl,Cc1cccc2ccc(Br)cc12,Cc1cccc2[c]cc(Br)cc12 + [H],473.0
dimethylamino,CN(C)c1cccc2ccc(Br)cc12,CN(C)c1cccc2[c]cc(Br)cc12 + [H],473.1
amino,Nc1cccc2ccc(Br)cc12,Nc1cccc2[c]cc(Br)cc12 + [H],473.3
phenyl,Brc1ccc2cccc(-c3ccccc3)c2c1,Brc1c[c]c2cccc(-c3ccccc3)c2c1 + [H],473.3
hydroxymethyl,OCc1cccc2ccc(Br)cc12,OCc1cccc2[c]cc(Br)cc12 + [H],473.4
vinyl,C=Cc1cccc2ccc(Br)cc12,C=Cc1cccc2[c]cc(Br)cc12 + [H],473.4
acetyl,CC(=O)c1cccc2ccc(Br)cc12,CC(=O)c1cccc2[c]cc(Br)cc12 + [H],473.4
methylthio,CSc1cccc2ccc(Br)cc12,CSc1cccc2[c]cc(Br)cc12 + [H],473.4
H,Brc1ccc2ccccc2c1,Brc1c[c]c2ccccc2c1 + [H],473.6
mercapto,Sc1cccc2ccc(Br)cc12,Sc1cccc2[c]cc(Br)cc12 + [H],473.7
methoxycarbonyl,COC(=O)c1cccc2ccc(Br)cc12,COC(=O)c1cccc2[c]cc(Br)cc12 + [H],473.7
acetamido,CC(=O)Nc1cccc2ccc(Br)cc12,CC(=O)Nc1cccc2[c]cc(Br)cc12 + [H],473.8
carbamoyl,NC(=O)c1cccc2ccc(Br)cc12,NC(=O)c1cccc2[c]cc(Br)cc12 + [H],473.8
formyl,O=Cc1cccc2ccc(Br)cc12,O=Cc1cccc2[c]cc(Br)cc12 + [H],473.8
methoxy,COc1cccc2ccc(Br)cc12,COc1cccc2[c]cc(Br)cc12 + [H],473.9
carboxy,O=C(O)c1cccc2ccc(Br)cc12,O=C(O)c1cccc2[c]cc(Br)cc12 + [H],474.0
hydroxy,Oc1cccc2ccc(Br)cc12,Oc1cccc2[c]cc(Br)cc12 + [H],474.1
ethynyl,C#Cc1cccc2ccc(Br)cc12,C#Cc1cccc2[c]cc(Br)cc12 + [H],474.2
bromo,Brc1ccc2cccc(Br)c2c1,Brc1c[c]c2cccc(Br)c2c1 + [H],474.2
methylsulfonyl,CS(=O)(=O)c1cccc2ccc(Br)cc12,CS(=O)(=O)c1cccc2[c]cc(Br)cc12 + [H],474.3
acetoxy,CC(=O)Oc1cccc2ccc(Br)cc12,CC(=O)Oc1cccc2[c]cc(Br)cc12 + [H],474.4
chloro,Clc1cccc2ccc(Br)cc12,Clc1cccc2[c]cc(Br)cc12 + [H],474.4
trifluoromethyl,FC(F)(F)c1cccc2ccc(Br)cc12,FC(F)(F)c1cccc2[c]cc(Br)cc12 + [H],474.7
fluoro,Fc1cccc2ccc(Br)cc12,Fc1cccc2[c]cc(Br)cc12 + [H],474.8
nitro,O=[N+]([O-])c1cccc2ccc(Br)cc12,O=[N+]([O-])c1cccc2[c]cc(Br)cc12 + [H],475.2
cyano,N#Cc1cccc2ccc(Br)cc12,N#Cc1cccc2[c]cc(Br)cc12 + [H],475.4